**Proton affinities, computed (isolated molecules, 298.15 K, ±0.02 eV)**

**CCC1CC(=O)N(N)C1**

ion formed             atom  proton affinity (eV)
CCC1CC(=[OH+])N(N)C1   O     9.510
CCC1CC(=O)N([NH3+])C1  N     9.082

**O=C(S)Cc1ccco1**

ion formed           atom  proton affinity (eV)
[OH+]=C(S)Cc1ccco1   O     8.627
O=C([SH2+])Cc1ccco1  S     8.002

**CC(C)c1csc(S)n1**

ion formed            atom  proton affinity (eV)
CC(C)c1csc(S)[nH+]1   N     9.583
CC(C)c1csc([SH2+])n1  S     7.921

**C=CCOCOC**

ion formed    atom  proton affinity (eV)
C=CCOC[OH+]C  O     8.609
C=CC[OH+]COC  O     8.453

**O=CC1NC1F**

ion formed      atom  proton affinity (eV)
O=CC1[NH2+]C1F  N     8.699
[OH+]=CC1NC1F   O     8.149

**NC(Br)C(=O)NCS**

ion formed           atom  proton affinity (eV)
NC(Br)C(=[OH+])NCS   O     9.052
[NH3+]C(Br)C(=O)NCS  N     9.003